# Reaction enthalpies from bond strengths (calculated, isolated molecules, 298.15 K, bond dissociation enthalpies in kJ/mol, machine-learned potential, ±2 kJ/mol)

O=Cc1nc(Cl)cc(C(F)(F)F)n1 + methane (C) -> chloromethane (CCl) + O=Cc1nccc(C(F)(F)F)n1: ΔH 22.2 kJ/mol
  broken: Cl-C in O=Cc1nc(Cl)cc(C(F)(F)F)n1 383.4, C-H in methane (C) 438.0
  formed: Cl-C in chloromethane (CCl) 349.7, C-H in O=Cc1nccc(C(F)(F)F)n1 449.5